Computed proton affinities (gas phase, 298.15 K, ±1.9 kJ/mol)

**C1OCC2SCC2O1**

ion formed	atom	proton affinity (kJ/mol)
C1OCC2[SH+]CC2O1	S	840.4
C1OCC2SCC2[OH+]1	O	808.1
C1OC2CSC2C[OH+]1	O	806.9

**OCc1cc(Br)no1**

ion formed	atom	proton affinity (kJ/mol)
OCc1cc(Br)[nH+]o1	N	857.4
[OH2+]Cc1cc(Br)no1	O	741.6

**C=CN1CCC(N)C1N**

ion formed	atom	proton affinity (kJ/mol)
C=CN1CCC(N)C1[NH3+]	N	962.0
C=C[NH+]1CCC(N)C1N	N	959.5
C=CN1CCC([NH3+])C1N	N	950.1